Distorted molecules, computed positions (Å) and forces (eV/Å, ±0.009). Atoms in the order of the SMILES, hydrogens last

OC=C=CCF

Energy above the relaxed shape: 6.271 eV

11
positions, forces
O -2.039 1.510 -0.963 12.288 7.465 -32.518
C -0.960 0.779 -1.277 -0.643 -0.544 0.328
C -0.370 -0.037 -0.452 -1.110 2.087 -2.379
C 0.349 -0.822 0.228 -9.579 -7.585 -4.775
C 1.208 -0.547 1.087 15.978 6.168 6.900
F 1.051 -0.796 2.448 -0.662 -0.113 -1.069
H -2.299 1.379 -0.326 -13.167 -6.737 32.849
H -0.832 0.776 -2.322 0.870 0.156 -0.909
H -0.091 -1.878 0.355 0.596 1.070 -0.536
H 2.408 -0.982 0.788 -3.288 0.313 0.906
H 1.591 0.608 0.895 -1.283 -2.280 1.204

C=C[C@@H](N)O/C=C/C(F)(F)F

Energy above the relaxed shape: 0.847 eV

19
positions, forces
C -0.044 2.460 2.596 -0.446 2.380 0.203
C 0.047 1.241 2.108 -0.102 -1.675 2.750
C -0.481 0.825 0.797 -1.559 0.933 0.609
N -0.564 2.001 -0.061 -2.331 -2.455 -0.477
O 0.375 -0.187 0.409 2.299 -0.436 -0.210
C -0.004 -0.922 -0.610 1.804 -2.236 -0.509
C 0.801 -1.857 -1.183 -0.263 2.675 0.174
C 0.363 -2.610 -2.347 0.139 -1.700 0.980
F 0.473 -3.906 -2.074 0.991 -1.820 0.358
F -0.911 -2.502 -2.564 -2.190 1.400 -1.066
F 1.046 -2.441 -3.467 0.239 0.820 -0.458
H -0.474 3.268 1.964 0.440 -0.664 0.510
H 0.234 2.784 3.620 -0.044 -0.681 -0.860
H 0.343 0.424 2.847 -0.176 0.937 -1.416
H -1.483 0.301 0.879 0.613 1.121 -0.011
H -0.920 1.643 -0.957 0.213 0.695 0.293
H 0.337 2.339 -0.203 1.858 0.770 -0.329
H -1.022 -0.886 -0.795 -1.957 0.099 -0.853
H 1.851 -1.849 -0.998 0.471 -0.163 0.313

COCC/N=C\CO

Energy above the relaxed shape: 0.343 eV

19
positions, forces
C -0.342 -1.654 1.916 -1.773 -0.426 3.346
O -0.394 -0.736 0.915 0.246 0.787 -1.572
C -0.507 -1.355 -0.369 -0.709 -0.374 0.522
C -0.449 -0.288 -1.440 1.800 -0.867 0.124
N 0.949 0.135 -1.558 0.772 2.095 0.846
C 1.318 1.294 -1.066 -1.665 -1.575 -0.777
C 0.415 2.305 -0.364 0.248 0.171 -0.802
O 0.316 1.989 0.994 0.426 1.651 0.531
H -0.267 -1.083 2.909 -0.137 -0.762 -1.393
H 0.494 -2.331 1.900 0.519 -0.318 -0.431
H -1.309 -2.270 1.979 1.208 0.663 -0.157
H 0.293 -2.123 -0.454 -0.437 0.529 -0.272
H -1.505 -1.849 -0.404 0.560 0.064 -0.049
H -1.139 0.492 -1.243 -0.777 0.703 0.296
H -0.673 -0.757 -2.380 -0.354 -0.196 -0.421
H 2.356 1.556 -1.144 0.468 -0.098 -0.053
H -0.578 2.335 -0.842 0.286 0.040 0.081
H 0.859 3.323 -0.470 -0.315 -0.777 0.275
H 0.060 1.090 1.099 -0.365 -1.312 -0.094

C/C(=C\C(F)(F)F)C(N)=O

Energy above the relaxed shape: 4.160 eV

16
positions, forces
C -0.738 0.311 1.001 0.138 1.073 1.450
C 0.285 -0.029 -0.186 -1.223 10.328 15.130
C -0.071 -0.764 -1.003 0.853 -7.896 -14.738
C -1.334 -1.320 -1.236 -4.737 2.834 -6.564
F -1.745 -2.148 -0.458 -1.713 -4.180 4.838
F -1.418 -1.850 -2.469 1.199 -0.569 -0.443
F -2.568 -0.415 -1.458 2.796 -0.321 1.541
C 1.492 0.638 0.059 4.831 0.676 -1.230
N 1.799 1.343 1.145 3.157 1.648 0.054
O 2.418 0.534 -0.725 0.435 -0.569 -1.822
H -0.292 -0.041 1.937 0.220 -0.437 -0.155
H -1.720 -0.163 1.006 0.203 0.033 -0.662
H -0.929 1.405 1.341 0.446 -1.426 -1.569
H 0.708 -0.890 -1.948 -1.982 -0.154 2.392
H 2.774 1.831 1.161 -2.777 -1.602 -0.321
H 1.212 1.532 1.868 -1.846 0.561 2.099